Vibrations (calculated, isolated molecules, harmonic)

CS(=O)(=O)[C@H]1CCCC[C@H](OC(F)(F)F)N1C(=O)Oc1nnns1, C10H13F3N4O5S2:

Harmonic vibrations (cm^-1): 22, 33, 36, 42, 47, 58, 87, 99, 106, 116, 136, 164, 173, 194, 212, 235, 248, 258, 299, 314, 330, 335, 359, 367, 388, 430, 453, 460, 483, 500, 513, 546, 559, 579, 614, 630, 652, 660, 683, 695, 721, 735, 752, 763, 796, 829, 847, 879, 904, 931, 936, 968, 982, 986, 1001, 1020, 1068, 1083, 1088, 1109, 1142, 1147, 1169, 1200, 1210, 1214, 1236, 1258, 1264, 1281, 1301, 1313, 1317, 1325, 1354, 1360, 1371, 1382, 1386, 1389, 1400, 1409, 1427, 1453, 1462, 1469, 1490, 1494, 1502, 1508, 1512, 1788, 3028, 3035, 3052, 3057, 3073, 3076, 3086, 3091, 3107, 3108, 3162, 3167, 3222
Zero-point energy: 164.9 kcal/mol
Entropy at 298.15 K (vibrations below 60 cm^-1 counted as 60): 656.7 J/(mol K)
Rotational constants (GHz): 0.252, 0.175, 0.145

CS(=O)(=O)[C@H]1CCCC[C@@H](OC(F)(F)F)N1C(=O)Oc1nnns1, C10H13F3N4O5S2:

Harmonic vibrations (cm^-1): 18, 35, 37, 42, 48, 68, 73, 89, 104, 127, 152, 177, 188, 201, 223, 229, 241, 251, 300, 312, 321, 339, 362, 381, 398, 416, 438, 467, 496, 497, 528, 544, 580, 588, 603, 632, 647, 662, 668, 705, 725, 739, 756, 761, 777, 806, 844, 882, 892, 922, 938, 960, 976, 982, 1004, 1017, 1057, 1076, 1092, 1122, 1128, 1143, 1178, 1201, 1204, 1236, 1253, 1259, 1269, 1276, 1304, 1317, 1328, 1334, 1353, 1364, 1373, 1377, 1390, 1393, 1407, 1413, 1430, 1461, 1465, 1467, 1481, 1493, 1499, 1503, 1507, 1802, 3028, 3043, 3046, 3052, 3064, 3087, 3089, 3098, 3110, 3130, 3134, 3162, 3165
Zero-point energy: 164.9 kcal/mol
Entropy at 298.15 K (vibrations below 60 cm^-1 counted as 60): 654.6 J/(mol K)
Rotational constants (GHz): 0.326, 0.155, 0.143

CO[C@](C)(O[C@@H]1CC[C@H]1F)S(=O)(=O)Nc1nccs1, C10H15FN2O4S2:

Harmonic vibrations (cm^-1): 14, 36, 46, 59, 68, 103, 116, 123, 148, 159, 170, 202, 216, 249, 263, 272, 295, 319, 325, 339, 362, 372, 416, 455, 498, 523, 537, 547, 575, 611, 620, 631, 658, 685, 725, 745, 782, 798, 824, 867, 887, 899, 930, 932, 945, 976, 1044, 1072, 1081, 1096, 1119, 1133, 1157, 1161, 1179, 1184, 1190, 1199, 1219, 1227, 1242, 1257, 1268, 1282, 1290, 1295, 1338, 1374, 1379, 1410, 1428, 1431, 1475, 1483, 1490, 1499, 1505, 1508, 1510, 1519, 1555, 3043, 3064, 3081, 3086, 3091, 3100, 3122, 3142, 3151, 3162, 3163, 3166, 3235, 3265, 3581
Zero-point energy: 163.5 kcal/mol
Entropy at 298.15 K (vibrations below 60 cm^-1 counted as 60): 595.7 J/(mol K)
Rotational constants (GHz): 0.423, 0.290, 0.236

CO[C@](C)(O[C@@H]1CC[C@@H]1F)S(=O)(=O)Nc1nccs1, C10H15FN2O4S2:

Harmonic vibrations (cm^-1): 34, 49, 56, 64, 66, 101, 114, 136, 141, 175, 189, 212, 246, 253, 271, 289, 296, 316, 324, 339, 361, 378, 401, 456, 489, 533, 547, 569, 574, 623, 631, 660, 674, 678, 718, 723, 749, 780, 814, 885, 896, 899, 922, 928, 934, 977, 995, 1060, 1081, 1094, 1128, 1131, 1144, 1161, 1179, 1183, 1191, 1207, 1212, 1233, 1250, 1263, 1268, 1283, 1293, 1310, 1338, 1375, 1389, 1400, 1411, 1419, 1473, 1479, 1493, 1496, 1498, 1510, 1515, 1522, 1554, 3052, 3063, 3082, 3088, 3090, 3138, 3140, 3148, 3156, 3159, 3160, 3162, 3232, 3263, 3573
Zero-point energy: 163.7 kcal/mol
Entropy at 298.15 K (vibrations below 60 cm^-1 counted as 60): 591.1 J/(mol K)
Rotational constants (GHz): 0.435, 0.329, 0.227

CCC/N=C(/C[S@](C)=O)OC, C7H15NO2S:

Harmonic vibrations (cm^-1): 25, 38, 67, 111, 128, 148, 168, 199, 218, 226, 233, 270, 308, 333, 362, 420, 435, 476, 565, 668, 694, 746, 770, 835, 871, 890, 912, 956, 974, 1014, 1088, 1102, 1115, 1126, 1159, 1170, 1186, 1216, 1246, 1271, 1309, 1327, 1341, 1378, 1398, 1413, 1442, 1448, 1465, 1479, 1487, 1490, 1505, 1512, 1516, 1531, 1711, 3008, 3034, 3036, 3039, 3052, 3055, 3080, 3085, 3108, 3121, 3134, 3149, 3160, 3166, 3169
Zero-point energy: 138.5 kcal/mol
Entropy at 298.15 K (vibrations below 60 cm^-1 counted as 60): 485.9 J/(mol K)
Rotational constants (GHz): 1.321, 0.610, 0.469